Calculated positions (pm), displacements from the relaxed shape (pm), forces (nN, ±0.014) and work on the way back, half of force times distance (zJ), distorted molecules. Atoms in the order of the SMILES, hydrogens last

O=CC[C@H](O)[C@H](O)CF

| atom | x (pm) | y (pm) | z (pm) | dx (pm) | dy (pm) | dz (pm) | Fx (nN) | Fy (nN) | Fz (nN) | work (zJ) |
| --- | --- | --- | --- | --- | --- | --- | --- | --- | --- | --- |
| O1 | -37.6 | 227.5 | 206.7 | 0.0 | 0.0 | 0.0 | -0.060 | -0.538 | -0.103 | 0 |
| C2 | 31.7 | 132.2 | 234.8 | 0.0 | 0.0 | 0.0 | 1.208 | -0.430 | -0.312 | 0 |
| C3 | 58.8 | 11.4 | 145.1 | 8.5 | -1.5 | -0.8 | -8.890 | 1.494 | 0.933 | 39 |
| C4 | -16.0 | 29.6 | 10.4 | 0.0 | 0.0 | 0.0 | 1.165 | -0.278 | 0.114 | 0 |
| O5 | -156.0 | 46.8 | 23.4 | 0.0 | 0.0 | 0.0 | 0.504 | -0.104 | 0.471 | 0 |
| C6 | 4.6 | -94.2 | -76.2 | 0.0 | 0.0 | 0.0 | -0.146 | 0.037 | -0.088 | 0 |
| O7 | 142.4 | -123.7 | -89.9 | 0.0 | 0.0 | 0.0 | 0.010 | 0.026 | -0.015 | 0 |
| C8 | -60.0 | -79.6 | -211.9 | 0.0 | 0.0 | 0.0 | 0.053 | -0.005 | 0.008 | 0 |
| F9 | 9.6 | 18.9 | -282.5 | 0.0 | 0.0 | 0.0 | -0.004 | -0.020 | -0.001 | 0 |
| H10 | 85.1 | 129.6 | 331.3 | 0.0 | 0.0 | 0.0 | -0.168 | 0.077 | 0.169 | 0 |
| H11 | 8.6 | -73.9 | 198.1 | 0.0 | 0.0 | 0.0 | 1.002 | 0.726 | -0.485 | 0 |
| H12 | 157.2 | -6.3 | 134.9 | 0.0 | 0.0 | 0.0 | 5.444 | -1.008 | -0.582 | 0 |
| H13 | 28.1 | 115.7 | -40.9 | 0.0 | 0.0 | 0.0 | -0.079 | 0.031 | -0.075 | 0 |
| H14 | -168.4 | 129.2 | 71.6 | 0.0 | 0.0 | 0.0 | -0.012 | 0.006 | -0.006 | 0 |
| H15 | -41.5 | -179.4 | -25.8 | 0.0 | 0.0 | 0.0 | 0.005 | 0.016 | -0.008 | 0 |
| H16 | 176.9 | -65.1 | -157.9 | 0.0 | 0.0 | 0.0 | -0.006 | -0.012 | 0.009 | 0 |
| H17 | -51.3 | -172.0 | -268.6 | 0.0 | 0.0 | 0.0 | -0.001 | -0.018 | -0.033 | 0 |
| H18 | -163.6 | -48.2 | -203.3 | 0.0 | 0.0 | 0.0 | -0.021 | 0.004 | 0.003 | 0 |

Sum of the work: 39 zJ. Energy above the relaxed shape: 37 zJ

CCC(=O)/N=C/C(=O)OC

| atom | x (pm) | y (pm) | z (pm) | dx (pm) | dy (pm) | dz (pm) | Fx (nN) | Fy (nN) | Fz (nN) | work (zJ) |
| --- | --- | --- | --- | --- | --- | --- | --- | --- | --- | --- |
| C1 | 217.9 | -309.7 | -13.7 | 2.7 | 2.3 | 5.3 | -1.614 | -1.835 | -4.929 | 17 |
| C2 | 168.1 | -172.4 | -28.7 | -1.1 | -4.3 | 4.4 | -0.267 | 4.525 | -3.436 | 17 |
| C3 | 17.4 | -155.7 | -20.4 | -2.9 | -2.7 | -2.7 | 6.085 | 5.645 | 0.648 | 17 |
| O4 | -56.6 | -241.7 | -2.2 | 0.7 | 2.5 | 1.9 | -5.690 | -6.445 | 0.685 | 9 |
| N5 | -24.6 | -18.1 | -27.9 | -0.9 | 0.1 | 0.3 | 2.296 | -1.872 | -2.599 | 2 |
| C6 | -86.0 | 23.2 | 70.5 | 4.8 | -4.1 | 1.5 | -4.104 | 4.718 | 3.210 | 17 |
| C7 | -143.4 | 170.0 | 68.6 | 3.3 | 3.8 | -0.3 | -4.252 | -1.442 | 6.942 | 11 |
| O8 | -215.1 | 210.3 | 169.3 | -6.1 | 1.7 | 6.1 | 5.028 | -2.086 | -6.640 | 37 |
| O9 | -122.6 | 232.1 | -43.1 | -1.9 | -1.7 | -0.8 | -0.122 | 2.655 | 0.161 | 2 |
| C10 | -170.8 | 372.5 | -42.5 | 3.5 | 5.8 | 1.4 | -4.966 | -2.668 | -4.667 | 20 |
| H11 | 323.0 | -318.2 | -33.3 | 0.1 | 0.6 | -0.9 | 0.818 | 0.086 | 0.406 | 0 |
| H12 | 189.2 | -346.8 | 79.9 | -0.8 | 4.6 | 0.6 | -0.292 | -1.385 | 1.962 | 2 |
| H13 | 166.6 | -369.3 | -97.9 | -0.1 | 5.9 | -4.9 | 1.152 | 0.669 | 2.430 | 4 |
| H14 | 191.5 | -120.6 | -128.3 | -3.8 | 6.0 | 2.4 | -0.140 | -1.761 | 1.361 | 3 |
| H15 | 217.3 | -100.3 | 35.0 | 0.4 | 2.3 | -5.1 | -0.206 | 0.279 | 1.195 | 3 |
| H16 | -122.5 | -27.5 | 162.3 | -8.9 | 2.0 | 3.1 | 1.027 | -0.254 | -0.898 | 6 |
| H17 | -292.7 | 368.6 | -34.8 | -10.3 | 4.9 | -1.2 | 5.084 | 0.390 | -0.082 | 25 |
| H18 | -141.5 | 406.7 | -147.7 | 4.3 | -1.5 | -7.9 | -0.608 | -0.290 | 2.939 | 13 |
| H19 | -128.2 | 424.8 | 38.1 | 4.1 | -0.3 | 0.4 | 0.769 | 1.069 | 1.311 | -2 |

Sum of the work: 205 zJ. Energy above the relaxed shape: 215 zJ

COc1ccc(N(OC(F)(F)F)C(=O)O)cc1

| atom | x (pm) | y (pm) | z (pm) | dx (pm) | dy (pm) | dz (pm) | Fx (nN) | Fy (nN) | Fz (nN) | work (zJ) |
| --- | --- | --- | --- | --- | --- | --- | --- | --- | --- | --- |
| C1 | 319.3 | 205.3 | -230.6 | 0.0 | 0.0 | 0.0 | -0.015 | 0.034 | 0.065 | 0 |
| O2 | 272.5 | 71.9 | -224.9 | 0.0 | 0.0 | 0.0 | -0.012 | 0.230 | 0.064 | 0 |
| C3 | 172.5 | 45.5 | -137.0 | 0.0 | 0.0 | 0.0 | 0.197 | -3.510 | -1.157 | 0 |
| C4 | 128.5 | -87.0 | -133.3 | 0.0 | 0.0 | 0.0 | 2.075 | 2.912 | -1.061 | 0 |
| C5 | 28.0 | -124.8 | -46.2 | 0.0 | 0.0 | 0.0 | 2.413 | -11.530 | -5.731 | 0 |
| C6 | -43.0 | -69.0 | 37.8 | -12.5 | -39.5 | 1.2 | 6.681 | 24.065 | 2.642 | 515 |
| N7 | -134.4 | -65.8 | 128.2 | 0.0 | 0.0 | 0.0 | -5.965 | -3.736 | 2.747 | 0 |
| O8 | -209.3 | -177.2 | 86.5 | 0.0 | 0.0 | 0.0 | -3.984 | -2.503 | 1.243 | 0 |
| C9 | -330.8 | -135.8 | 38.6 | 0.0 | 0.0 | 0.0 | -0.059 | -0.378 | -0.026 | 0 |
| F10 | -318.3 | -56.0 | -66.4 | 0.0 | 0.0 | 0.0 | 0.016 | 0.030 | 0.031 | 0 |
| F11 | -402.0 | -71.9 | 129.8 | 0.0 | 0.0 | 0.0 | 0.017 | 0.075 | 0.096 | 0 |
| F12 | -394.2 | -245.5 | 2.5 | 0.0 | 0.0 | 0.0 | -0.048 | 0.024 | -0.068 | 0 |
| C13 | -110.3 | -62.2 | 265.0 | 0.0 | 0.0 | 0.0 | 0.832 | 0.335 | 1.848 | 0 |
| O14 | -26.9 | 8.8 | 314.5 | 0.0 | 0.0 | 0.0 | -0.332 | -0.333 | -0.364 | 0 |
| O15 | -194.3 | -141.1 | 333.0 | 0.0 | 0.0 | 0.0 | -0.016 | 0.179 | -0.366 | 0 |
| C16 | 11.0 | 102.4 | 32.3 | 0.0 | 0.0 | 0.0 | 0.330 | -4.400 | -1.444 | 0 |
| C17 | 113.9 | 140.2 | -53.7 | 0.0 | 0.0 | 0.0 | -2.717 | 0.237 | 2.749 | 0 |
| H18 | 398.6 | 206.0 | -304.5 | 0.0 | 0.0 | 0.0 | 0.030 | -0.003 | -0.028 | 0 |
| H19 | 240.1 | 273.5 | -261.5 | 0.0 | 0.0 | 0.0 | 0.020 | 0.046 | -0.023 | 0 |
| H20 | 359.2 | 237.1 | -134.1 | 0.0 | 0.0 | 0.0 | 0.022 | 0.022 | -0.049 | 0 |
| H21 | 175.2 | -158.9 | -199.1 | 0.0 | 0.0 | 0.0 | -0.192 | 0.026 | 0.169 | 0 |
| H22 | -5.7 | -227.3 | -43.5 | 0.0 | 0.0 | 0.0 | 1.008 | -1.867 | -1.638 | 0 |
| H23 | -173.0 | -126.1 | 425.8 | 0.0 | 0.0 | 0.0 | -0.022 | 0.047 | 0.064 | 0 |
| H24 | -35.2 | 175.3 | 96.9 | 0.0 | 0.0 | 0.0 | -0.245 | -0.115 | 0.218 | 0 |
| H25 | 146.0 | 243.2 | -54.8 | 0.0 | 0.0 | 0.0 | -0.035 | 0.115 | 0.018 | 0 |

Sum of the work: 515 zJ. Energy above the relaxed shape: 644 zJ

N#C[C@H]1CCC=C1c1ccc([N+](=O)[O-])cc1

| atom | x (pm) | y (pm) | z (pm) | dx (pm) | dy (pm) | dz (pm) | Fx (nN) | Fy (nN) | Fz (nN) | work (zJ) |
| --- | --- | --- | --- | --- | --- | --- | --- | --- | --- | --- |
| N1 | 120.2 | -343.9 | 63.4 | 0.0 | 0.0 | 0.0 | 0.046 | -0.048 | 0.039 | 0 |
| C2 | 40.3 | -280.6 | 8.9 | 0.0 | 0.0 | 0.0 | -0.031 | 0.085 | -0.063 | 0 |
| C3 | -62.2 | -200.0 | -59.1 | 0.0 | 0.0 | 0.0 | 0.103 | -0.108 | 0.131 | 0 |
| C4 | -201.4 | -266.0 | -49.7 | 0.0 | 0.0 | 0.0 | 5.126 | -2.678 | 7.935 | 0 |
| C5 | -265.3 | -204.1 | 75.3 | 0.0 | 0.0 | 0.0 | 0.074 | -0.074 | 0.118 | 0 |
| C6 | -194.6 | -72.3 | 86.6 | 0.0 | 0.0 | 0.0 | 0.031 | 0.025 | -0.017 | 0 |
| C7 | -82.9 | -67.1 | 12.5 | 0.0 | 0.0 | 0.0 | -0.029 | -0.005 | 0.024 | 0 |
| C8 | 12.5 | 43.7 | 2.0 | 0.0 | 0.0 | 0.0 | 0.002 | 0.040 | 0.009 | 0 |
| C9 | -24.5 | 173.7 | 39.3 | 0.0 | 0.0 | 0.0 | -0.053 | -0.027 | 0.007 | 0 |
| C10 | 64.9 | 278.8 | 30.2 | 0.0 | 0.0 | 0.0 | 0.000 | 0.049 | 0.019 | 0 |
| C11 | 192.8 | 253.4 | -17.2 | 0.0 | 0.0 | 0.0 | 0.014 | -0.072 | -0.024 | 0 |
| N12 | 288.1 | 364.4 | -27.5 | 0.0 | 0.0 | 0.0 | -0.056 | -0.003 | 0.021 | 0 |
| O13 | 400.3 | 339.0 | -68.6 | 0.0 | 0.0 | 0.0 | 0.041 | 0.016 | -0.017 | 0 |
| O14 | 249.3 | 475.5 | 5.6 | 0.0 | 0.0 | 0.0 | 0.018 | -0.007 | -0.005 | 0 |
| C15 | 233.0 | 126.6 | -55.8 | 0.0 | 0.0 | 0.0 | -0.021 | 0.051 | 0.038 | 0 |
| C16 | 142.0 | 22.2 | -46.2 | 0.0 | 0.0 | 0.0 | 0.025 | 0.012 | -0.025 | 0 |
| H17 | -30.1 | -186.7 | -162.5 | 0.0 | 0.0 | 0.0 | -0.025 | 0.001 | -0.006 | 0 |
| H18 | -195.7 | -374.5 | -47.0 | 0.0 | 0.0 | 0.0 | 0.091 | -0.033 | 0.145 | 0 |
| H19 | -251.3 | -240.2 | -127.3 | 6.8 | -3.6 | 10.6 | -5.355 | 2.801 | -8.290 | 67 |
| H20 | -246.7 | -264.6 | 164.4 | 0.0 | 0.0 | 0.0 | -0.019 | 0.024 | 0.017 | 0 |
| H21 | -373.3 | -193.6 | 65.6 | 0.0 | 0.0 | 0.0 | -0.017 | 0.001 | -0.025 | 0 |
| H22 | -228.2 | 6.9 | 152.0 | 0.0 | 0.0 | 0.0 | 0.000 | -0.006 | -0.003 | 0 |
| H23 | -125.0 | 192.9 | 74.2 | 0.0 | 0.0 | 0.0 | 0.036 | -0.008 | -0.016 | 0 |
| H24 | 37.4 | 379.3 | 58.2 | 0.0 | 0.0 | 0.0 | 0.003 | -0.021 | -0.007 | 0 |
| H25 | 333.4 | 111.0 | -91.9 | 0.0 | 0.0 | 0.0 | 0.004 | -0.003 | -0.008 | 0 |
| H26 | 173.9 | -77.0 | -74.9 | 0.0 | 0.0 | 0.0 | -0.005 | -0.009 | 0.007 | 0 |

Sum of the work: 67 zJ. Energy above the relaxed shape: 59 zJ